**Reaction enthalpies from bond strengths (computed, gas phase, 298.15 K, bond dissociation enthalpies in kJ/mol, ±2 kJ/mol)**

OCCCc1ccc(C(F)(F)F)cc1 + [H][H] -> OCCCc1ccccc1 + FC(F)F
Broken: C-C in OCCCc1ccc(C(F)(F)F)cc1 465.4, H-H in [H][H] 435.4
Formed: C-H in OCCCc1ccccc1 470.9, C-H in FC(F)F 446.1
ΔH = 900.8 - 917.0 = -16.2 kJ/mol

OCCCc1cccs1 + BrBr -> Br + OCCC(Br)c1cccs1
Broken: H-C in OCCCc1cccs1 358.1, Br-Br in BrBr 192.5
Formed: H-Br in Br 364.7, C-Br in OCCC(Br)c1cccs1 236.7
ΔH = 550.6 - 601.4 = -50.8 kJ/mol

SCCCCc1ccccc1 + BrBr -> SC(Br)CCCc1ccccc1 + Br
Broken: C-H in SCCCCc1ccccc1 389.1, Br-Br in BrBr 192.5
Formed: C-Br in SC(Br)CCCc1ccccc1 262.8, H-Br in Br 364.7
ΔH = 581.6 - 627.5 = -45.9 kJ/mol